Computed enthalpies of isomers (gas phase, 298.15 K, ±0.4 kcal/mol)

C6H5NO3S

isomer	enthalpy above the lowest of these (kcal/mol)
CC(=O)c1csc(C(=O)O)n1	0.0
CC(=O)Oc1csc(C=O)n1	15.4
COC(=O)c1csc(C=O)n1	17.5

C12H10F3N

isomer	enthalpy above the lowest of these (kcal/mol)
N#C[C@H]1CC[C@@H]1c1ccc(C(F)(F)F)cc1	0.0
N#C[C@H]1CC[C@H]1c1ccc(C(F)(F)F)cc1	1.3